Reaction enthalpies from bond strengths, calculated (isolated molecules, 298.15 K, bond dissociation enthalpies in kcal/mol, ±0.5 kcal/mol):

CN(C)C1(N)CC1 + ClCl → NCl + CN(C)C1(Cl)CC1: ΔH -1.8 kcal/mol
  broken: N-C in CN(C)C1(N)CC1 89.4, Cl-Cl in ClCl 57.8
  formed: N-Cl in NCl 61.3, C-Cl in CN(C)C1(Cl)CC1 87.7